Calculated positions (Å) and forces (kcal/mol/Å, ±0.2), distorted molecules. Atoms in the order of the SMILES, hydrogens last

# O=C(O)C[C@H]1C=C[C@H](c2cccs2)C=C1

Energy above the relaxed shape: 27.1 kcal/mol

atom x y z Fx Fy Fz
O1 1.218 3.992 -1.220 -31.9 48.3 11.3
C2 1.911 3.201 -1.747 27.1 -46.1 3.6
O3 2.636 3.379 -2.849 0.1 18.8 -19.0
C4 2.152 1.839 -1.219 9.2 -36.0 2.6
C5 1.187 1.383 -0.120 -34.7 7.9 -32.9
C6 -0.243 1.237 -0.714 18.1 -13.6 19.4
C7 -0.946 0.083 -0.719 56.4 29.0 1.5
C8 -0.412 -1.218 -0.194 -18.8 45.3 46.2
C9 -1.412 -1.765 0.791 -15.2 -29.4 26.7
C10 -1.994 -3.058 0.806 47.8 92.0 -11.8
C11 -2.811 -3.207 1.909 -62.9 -130.5 -16.0
C12 -2.899 -2.200 2.731 -12.6 79.1 83.7
S13 -1.892 -0.835 2.271 -2.5 -41.0 -37.7
C14 0.892 -0.963 0.487 19.8 -95.6 17.8
C15 1.652 0.086 0.415 27.2 46.1 27.5
H16 2.431 4.266 -3.172 3.3 0.1 -1.1
H17 2.128 1.107 -2.068 2.4 13.5 16.9
H18 3.164 1.789 -0.778 -4.2 4.5 -10.5
H19 1.137 2.154 0.664 3.8 -5.2 -3.9
H20 -0.680 2.151 -1.093 -2.6 -0.2 -0.6
H21 -1.894 0.137 -1.122 -45.5 -6.5 -17.8
H22 -0.290 -1.927 -0.954 3.7 -26.5 -29.0
H23 -1.721 -3.714 0.029 -3.6 -22.4 -13.0
H24 -3.452 -4.198 2.019 32.7 51.6 1.3
H25 -3.487 -2.081 3.693 18.2 -8.7 -35.5
H26 1.368 -1.867 1.017 -23.4 28.9 -19.2
H27 2.614 0.105 0.960 -12.0 -3.2 -10.3

# C=CO[C@@H](C=O)/C=C\O

Energy above the relaxed shape: 4.5 kcal/mol

atom x y z Fx Fy Fz
C1 1.108 1.558 1.835 64.2 -30.3 -29.1
C2 1.924 0.780 1.044 -37.8 37.7 34.1
O3 1.507 -0.114 0.133 7.6 -9.1 -12.1
C4 0.113 -0.250 -0.034 3.1 -12.6 9.4
C5 -0.475 0.976 -0.663 42.3 -3.9 -5.5
O6 -1.633 1.216 -0.620 -51.4 12.3 2.3
C7 -0.113 -1.410 -0.969 27.2 -5.5 -1.0
C8 -1.313 -1.909 -1.243 -29.6 -0.2 -1.2
O9 -2.517 -1.415 -0.792 13.0 -33.3 -14.7
H10 1.575 2.207 2.537 7.4 8.6 6.7
H11 0.073 1.549 1.818 -38.7 -3.8 -2.4
H12 3.000 0.870 1.079 -0.8 -4.0 -0.2
H13 -0.364 -0.428 0.943 -0.3 1.0 -4.4
H14 0.230 1.590 -1.237 4.0 3.8 -2.1
H15 0.800 -1.884 -1.380 -18.8 9.0 6.5
H16 -1.450 -2.798 -1.869 1.9 10.5 7.8
H17 -2.446 -0.510 -0.511 6.6 19.6 5.8